# Computed conformers of C=CCc1cccc(-c2ccco2)c1 (isolated molecules, atoms numbered as in the SMILES, hydrogens last, ±0.4 kJ/mol)

conformer: shape | relative energy (kJ/mol)
1: C1-C2-C3-C4 0°; C2-C3-C4-C5 -90°; C7-C8-C9-C10 177° | 0.00
2: C1-C2-C3-C4 -1°; C2-C3-C4-C5 -88°; C7-C8-C9-C10 -1° | 0.11
3: C1-C2-C3-C4 -121°; C2-C3-C4-C5 66°; C7-C8-C9-C10 6° | 0.59
4: C1-C2-C3-C4 121°; C2-C3-C4-C5 -61°; C7-C8-C9-C10 173° | 0.59
5: C1-C2-C3-C4 -120°; C2-C3-C4-C5 -134°; C7-C8-C9-C10 -8° | 0.90